Conformers, calculated (gas phase, atoms numbered as in the SMILES, hydrogens last, machine-learned potential, ±0.1 kcal/mol)

NC(=O)CO[SiH2]C1CC1:

conformer	shape	relative energy (kcal/mol)
1	H10-N1-C2-O3 179°; N1-C2-C4-O5 0°; C2-C4-O5-Si6 179°; C4-O5-Si6-C7 59°; O5-Si6-C7-C8 -85°	0.00
2	H10-N1-C2-O3 -1°; N1-C2-C4-O5 -1°; C2-C4-O5-Si6 179°; C4-O5-Si6-C7 175°; O5-Si6-C7-C8 151°	0.55
3	H10-N1-C2-O3 0°; N1-C2-C4-O5 0°; C2-C4-O5-Si6 170°; C4-O5-Si6-C7 64°; O5-Si6-C7-C8 146°	0.68
4	H10-N1-C2-O3 -179°; N1-C2-C4-O5 -2°; C2-C4-O5-Si6 -178°; C4-O5-Si6-C7 58°; O5-Si6-C7-C8 75°	0.70
5	H10-N1-C2-O3 1°; N1-C2-C4-O5 1°; C2-C4-O5-Si6 -176°; C4-O5-Si6-C7 179°; O5-Si6-C7-C8 -36°	0.81

NC(=O)CO[SiH2]OC(F)(F)F:

conformer	shape	relative energy (kcal/mol)
1	H12-N1-C2-O3 0°; N1-C2-C4-O5 177°; C2-C4-O5-Si6 9°; C4-O5-Si6-O7 173°; O5-Si6-O7-C8 148°	0.00
2	H12-N1-C2-O3 -176°; N1-C2-C4-O5 0°; C2-C4-O5-Si6 159°; C4-O5-Si6-O7 78°; O5-Si6-O7-C8 -87°	1.23
3	H12-N1-C2-O3 2°; N1-C2-C4-O5 -1°; C2-C4-O5-Si6 -112°; C4-O5-Si6-O7 78°; O5-Si6-O7-C8 78°	1.26
4	H12-N1-C2-O3 -178°; N1-C2-C4-O5 1°; C2-C4-O5-Si6 -133°; C4-O5-Si6-O7 123°; O5-Si6-O7-C8 -51°	1.65
5	H12-N1-C2-O3 179°; N1-C2-C4-O5 0°; C2-C4-O5-Si6 -167°; C4-O5-Si6-O7 -65°; O5-Si6-O7-C8 -154°	2.40

17
NC(=O)CO[SiH2]OC(F)(F)F conformer 1, 0.00 kcal/mol
N -1.980 1.070 2.579
C -1.166 0.657 1.600
O -0.252 1.338 1.150
C -1.370 -0.724 1.018
O -0.475 -0.922 -0.021
Si 0.775 0.079 -0.427
O 1.414 -0.989 -1.586
C 2.041 -0.634 -2.684
F 1.214 -0.137 -3.618
F 2.663 -1.678 -3.228
F 2.974 0.315 -2.468
H -1.841 1.980 2.978
H -2.721 0.490 2.922
H -1.220 -1.467 1.807
H -2.396 -0.820 0.656
H 1.862 0.174 0.546
H 0.478 1.269 -1.225

17
NC(=O)CO[SiH2]OC(F)(F)F conformer 2, 1.23 kcal/mol
N -1.281 -1.088 -2.627
C -1.206 0.203 -2.243
O -1.665 1.137 -2.868
C -0.481 0.460 -0.936
O -0.007 -0.746 -0.350
Si 1.185 -0.849 0.745
O 0.669 -0.429 2.271
C 0.640 0.799 2.781
F 1.831 1.170 3.250
F -0.229 0.864 3.775
F 0.281 1.711 1.861
H -0.928 -1.812 -2.031
H -1.792 -1.310 -3.460
H 0.340 1.147 -1.146
H -1.181 0.958 -0.266
H 2.292 0.047 0.386
H 1.531 -2.261 0.858

17
NC(=O)CO[SiH2]OC(F)(F)F conformer 3, 1.26 kcal/mol
N 1.255 -0.163 -1.646
C 2.103 0.279 -0.697
O 3.100 0.940 -0.914
C 1.755 -0.094 0.734
O 0.556 -0.847 0.850
Si -0.811 -0.308 1.532
O -1.643 0.710 0.506
C -2.391 0.346 -0.531
F -3.634 0.041 -0.164
F -2.453 1.320 -1.422
F -1.893 -0.743 -1.151
H 1.462 0.042 -2.605
H 0.472 -0.743 -1.408
H 1.709 0.834 1.307
H 2.578 -0.690 1.122
H -1.641 -1.478 1.810
H -0.524 0.556 2.679

17
NC(=O)CO[SiH2]OC(F)(F)F conformer 4, 1.65 kcal/mol
N -0.780 -0.002 2.060
C -1.728 0.560 1.286
O -2.570 1.343 1.680
C -1.719 0.158 -0.178
O -0.697 -0.777 -0.488
Si 0.318 -0.701 -1.750
O 1.883 -0.724 -1.186
C 2.386 0.057 -0.236
F 2.252 -0.499 0.974
F 3.675 0.267 -0.440
F 1.775 1.250 -0.185
H -0.091 -0.615 1.668
H -0.732 0.266 3.025
H -2.691 -0.280 -0.398
H -1.613 1.073 -0.762
H 0.073 0.535 -2.503
H 0.258 -1.910 -2.566